Computed isomers of C15H21ClN4O (gas phase, 298.15 K, ±0.013 eV)

isomer                                           enthalpy above the lowest of these (eV)
C#C[C@@H](O)[C@H](C)C1(CNc2cc(Cl)cc(NN)c2)CNC1   0.100
C#C[C@@H](O)[C@@H](C)C1(CNc2cc(Cl)cc(NN)c2)CNC1  0.000